Computed binding of pairs of molecules (isolated molecules, best geometry found, against the relaxed molecules far apart, from a machine-learned potential, ±0.4 kJ/mol)

| pair | binding energy (kJ/mol) | closest contact |
| --- | --- | --- |
| thiophene, c1ccsc1 with pyridine, c1ccncc1 | 12 | C···H 3.36 Å |
| C#C/C=C/Br with hydrogen cyanide, C#N | 12 | C···H 2.56 Å |
| dimethyl sulfide, CSC with pyridine, c1ccncc1 | 18 | H···N 2.63 Å |
| N/N=C/CCl with N-methylacetamide, CNC(C)=O | 32 | H···O 1.95 Å |
| NS(=O)(=O)CO with benzonitrile, N#Cc1ccccc1 | 36 | H···N 2.03 Å |
| formate, O=C[O-] with cyclopentane, C1CCCC1 | 37 | O···H 2.49 Å |
| CCC(N)=S with OC=O | 60 | H···O 1.85 Å |
| C#CCC(=O)O with c1cnc[nH]1 | 61 | H···N 1.71 Å |